**Calculated bond dissociation enthalpies (isolated molecules, 298.15 K, ±2 kJ/mol)**

O=CCC=CC(=O)CO:

bond	radicals formed	bond dissociation enthalpy (kJ/mol)
C-C	[CH]=O + [CH2]C=CC(=O)CO	272.5
C-C	[CH2]C=O + [CH]=CC(=O)CO	392.8
C-C	[CH]=CCC=O + O=[C]CO	415.4
C-C	O=[C]C=CCC=O + [CH2]O	345.6
C-O	[CH2]C(=O)C=CCC=O + [OH]	378.5
C-H	O=[C]CC=CC(=O)CO + [H]	375.8
C-H	O=C[CH]C=CC(=O)CO + [H]	335.3
C-H	O=CC[C]=CC(=O)CO + [H]	454.6
C-H	O=CCC=[C]C(=O)CO + [H]	466.1
C-H	O=CCC=CC(=O)[CH]O + [H]	333.2
O-H	[O]CC(=O)C=CCC=O + [H]	457.2

C#CCCCC[N+](=O)[O-]:

bond	radicals formed	bond dissociation enthalpy (kJ/mol)
C-C	[C]#C + [CH2]CCC[N+](=O)[O-]	526.0
C-C	C#C[CH2] + [CH2]CC[N+](=O)[O-]	332.9
C-C	C#CC[CH2] + [CH2]C[N+](=O)[O-]	386.4
C-C	C#CCC[CH2] + [CH2][N+](=O)[O-]	382.8
C-H	[C]#CCCCC[N+](=O)[O-] + [H]	557.1
C-H	C#C[CH]CCC[N+](=O)[O-] + [H]	373.0
C-H	C#CC[CH]CC[N+](=O)[O-] + [H]	418.4
C-H	C#CCC[CH]C[N+](=O)[O-] + [H]	419.5
C-H	C#CCCC[CH][N+](=O)[O-] + [H]	405.0
C-N	C#CCCC[CH2] + O=[N+][O-]	262.7